**Reaction enthalpies from bond strengths (calculated, isolated molecules, 298.15 K, bond dissociation enthalpies in kcal/mol, ±0.5 kcal/mol)**

CSc1ccncc1Br + Cl -> Clc1ccncc1Br + CS; broken C-S in CSc1ccncc1Br 85.4, Cl-H in Cl 103.0; formed C-Cl in Clc1ccncc1Br 95.6, S-H in CS 86.1; ΔH 188.4 - 181.7 = 6.7 kcal/mol